Heart of single atoms of Zn, Zn20, calculated:

Start (Å):
Zn 0.12 2.22 0.01
Zn 0.97 4.25 0.06
Zn 2.95 5.28 -0.00
Zn 5.08 5.19 -0.04
Zn 6.71 3.68 0.08
Zn 7.37 1.68 0.04
Zn 6.60 -0.33 0.03
Zn 5.08 -2.28 0.07
Zn 3.57 -3.60 -0.01
Zn 1.90 -5.12 -0.17
Zn 0.50 -6.83 0.02
Zn -1.91 -5.06 -0.06
Zn -3.53 -3.59 0.09
Zn -5.15 -2.04 0.04
Zn -6.62 -0.38 0.10
Zn -7.23 1.64 0.01
Zn -6.65 3.67 0.03
Zn -5.04 5.22 0.04
Zn -2.78 5.21 -0.09
Zn -0.92 4.35 -0.03

Relaxed: Zn20
Energy released: 9.6 eV, ±2%

Heated to 2200 K, 1.5 ps at each temperature: Zn2 and 18 Zn

* * *

Snake of single atoms of H, H12:

Start (Å):
H (-0.06, -0.01, 0.07); H (0.63, 1.09, -0.11); H (1.57, 1.57, -0.11); H (2.21, 0.71, 0.06); H (2.97, -0.19, -0.03); H (3.59, -1.12, 0.03); H (4.63, -1.54, 0.02); H (5.43, -0.65, -0.00); H (5.93, 0.28, 0.06); H (6.76, 1.19, -0.09); H (7.72, 1.43, 0.06); H (8.40, 0.49, -0.04)

Relaxed: 6 H2 (hydrogen)
Energy released: 1052 kJ/mol, ±2%

* * *

Table of single atoms of H and N, H11N11:

Start (Å):
N (-1.83, -1.20, -0.04); H (-1.02, -1.36, -0.01); N (-0.15, -1.30, 0.04); H (0.77, -1.22, -0.09); N (1.65, -1.21, 0.06); H (1.91, -0.45, -0.03); N (1.93, 0.24, 0.02); H (1.92, 1.27, -0.06); N (0.92, 1.39, 0.02); H (0.15, 1.29, -0.03); N (-0.84, 1.16, -0.07); H (-1.82, 1.29, -0.15); N (-1.88, 0.55, -0.01); H (-1.97, -0.31, -0.06); N (-1.88, -1.24, -0.97); H (-1.83, -1.28, -1.99); N (-1.89, 1.32, -0.91); H (-1.96, 1.29, -1.86); N (1.98, -1.31, -0.92); H (1.94, -1.21, -1.95); N (1.95, 1.31, -1.04); H (1.89, 1.23, -1.90)

Relaxed: 2 H3N3, H3N, H2N2 and N2
Energy released: 2333 kcal/mol, ±2%

* * *

Wheel of single atoms of S, S27:

Start (Å):
S (6.23, 0.02, 0.01); S (5.71, 2.13, -0.01); S (4.60, 3.96, -0.02); S (3.12, 5.44, -0.02); S (1.00, 5.98, 0.02); S (-1.07, 5.92, -0.05); S (-3.08, 5.50, 0.04); S (-4.57, 3.89, 0.03); S (-5.57, 2.13, -0.01); S (-6.32, 0.02, -0.03); S (-5.79, -2.09, 0.03); S (-4.68, -3.99, -0.03); S (-3.11, -5.40, -0.05); S (-1.07, -5.84, 0.01); S (1.02, -6.00, -0.14); S (3.19, -5.46, 0.01); S (4.63, -3.91, -0.11); S (5.74, -2.06, -0.01); S (-4.09, 0.10, 0.05); S (-2.05, -0.03, -0.01); S (0.04, -0.03, 0.02); S (2.11, 0.01, -0.05); S (4.16, 0.00, -0.08); S (0.03, -4.09, -0.05); S (-0.07, -2.17, 0.09); S (0.01, 2.04, -0.02); S (-0.04, 4.23, -0.06)

Relaxed: 2 S5, S4, 3 S3 and 2 S2
Energy released: 20.2 eV, ±2%

Relaxed positions (Å):
S 4.27 0.08 -1.71
S 5.84 1.77 0.98
S 6.33 3.20 -0.15
S 4.05 6.41 -2.59
S 3.30 5.60 -1.04
S 1.07 4.18 -1.15
S 0.20 3.71 0.49
S -2.83 2.39 -0.70
S -3.83 0.83 -1.13
S -5.30 -2.41 -1.89
S -5.68 -3.48 -0.38
S -3.81 -2.96 2.95
S -3.67 -4.91 2.38
S -2.30 -4.75 0.72
S 1.55 -3.46 1.20
S 1.78 -2.97 -0.64
S 0.43 -3.60 -1.86
S 2.87 -0.40 -3.17
S -4.40 0.00 0.74
S -3.73 1.20 2.05
S 0.64 0.02 1.79
S -0.49 0.23 0.25
S 2.25 0.38 -1.34
S -2.00 -2.76 0.63
S -1.86 -2.37 2.66
S 2.36 0.87 1.69
S 3.06 3.52 -1.24

Heated to 2200 K, 1.5 ps at each temperature: S5, 4 S3 and 5 S2